Calculated geometry and vibrations (gas phase, Å, at the energy minimum)

**OC[C@H]1N[C@@H](C(F)F)CCC[C@@H]1CCCc1ccc(O)cc1S, C17H25F2NO2S**

Vibrational wavenumbers, cm⁻¹: 30, 43, 50, 58, 69, 80, 93, 120, 136, 138, 164, 175, 194, 206, 216, 228, 238, 261, 270, 290, 307, 320, 322, 350, 364, 375, 406, 420, 443, 460, 476, 503, 509, 520, 542, 557, 563, 597, 604, 705, 714, 720, 733, 757, 824, 827, 844, 851, 859, 885, 891, 906, 926, 940, 949, 960, 968, 981, 1007, 1042, 1056, 1066, 1080, 1087, 1094, 1101, 1121, 1137, 1142, 1147, 1158, 1162, 1184, 1191, 1210, 1217, 1230, 1237, 1243, 1258, 1266, 1282, 1291, 1317, 1321, 1327, 1339, 1345, 1351, 1357, 1371, 1376, 1381, 1384, 1390, 1393, 1396, 1412, 1419, 1426, 1450, 1460, 1487, 1490, 1494, 1498, 1503, 1511, 1512, 1527, 1532, 1632, 1651, 2714, 2996, 3017, 3026, 3026, 3028, 3029, 3036, 3039, 3049, 3064, 3072, 3073, 3081, 3087, 3090, 3097, 3105, 3120, 3170, 3173, 3211, 3459, 3739, 3832
Zero-point energy: 254.9 kcal/mol
Entropy at 298.15 K (vibrations below 60 cm^-1 counted as 60): 656.5 J/(mol K)
Rotational constants (GHz): 0.279, 0.215, 0.193

48
OC[C@H]1N[C@@H](C(F)F)CCC[C@@H]1CCCc1ccc(O)cc1S C17H25F2NO2S
O -3.279 -0.433 -1.952
C -2.137 -1.081 -1.436
C -0.907 -0.196 -1.596
N -1.242 1.079 -0.937
C -0.447 2.232 -1.337
C -0.957 3.407 -0.534
F -0.582 3.282 0.782
F -0.414 4.567 -0.976
C 1.077 2.106 -1.246
C 1.639 1.136 -2.287
C 1.617 -0.344 -1.887
C 0.413 -0.789 -1.050
C 0.444 -2.314 -0.853
C 1.528 -2.758 0.140
C 1.050 -2.816 1.604
C 0.327 -1.587 2.086
C -1.063 -1.597 2.211
C -1.792 -0.464 2.544
C -1.117 0.731 2.763
O -1.860 1.832 3.061
C 0.271 0.771 2.681
C 0.987 -0.380 2.356
S 2.748 -0.335 2.206
H -3.197 0.478 -1.640
H -2.017 -2.010 -1.990
H -2.276 -1.328 -0.376
H -0.815 0.017 -2.665
H -1.140 0.940 0.066
H -0.705 2.458 -2.377
H -2.041 3.496 -0.556
H 1.369 1.807 -0.236
H 1.499 3.097 -1.419
H 2.670 1.410 -2.510
H 1.086 1.279 -3.219
H 1.659 -0.953 -2.795
H 2.526 -0.565 -1.326
H 0.529 -0.352 -0.057
H -0.518 -2.674 -0.484
H 0.605 -2.798 -1.819
H 1.883 -3.756 -0.121
H 2.394 -2.101 0.063
H 0.371 -3.664 1.711
H 1.911 -3.019 2.247
H -1.590 -2.523 2.022
H -2.869 -0.488 2.621
H -1.329 2.619 2.910
H 0.788 1.706 2.858
H 2.905 0.877 2.747

**OC[C@H]1N[C@]23CC[C@@H]2CCS[C@@H]3[C@H]1S, C10H17NOS2**

Vibrational wavenumbers, cm⁻¹: 79, 94, 123, 154, 173, 190, 204, 222, 239, 261, 293, 307, 353, 380, 420, 437, 488, 542, 579, 626, 642, 669, 688, 734, 748, 756, 782, 833, 870, 875, 918, 932, 944, 973, 984, 993, 1008, 1020, 1038, 1060, 1093, 1120, 1132, 1151, 1160, 1176, 1206, 1211, 1230, 1241, 1251, 1259, 1266, 1272, 1286, 1305, 1311, 1312, 1342, 1348, 1371, 1404, 1412, 1440, 1466, 1478, 1489, 1493, 1502, 1507, 2700, 2997, 3027, 3039, 3047, 3049, 3069, 3076, 3096, 3096, 3101, 3105, 3109, 3133, 3134, 3518, 3757
Zero-point energy: 165.7 kcal/mol
Entropy at 298.15 K (vibrations below 60 cm^-1 counted as 60): 472.2 J/(mol K)
Rotational constants (GHz): 0.809, 0.467, 0.425

31
OC[C@H]1N[C@]23CC[C@@H]2CCS[C@@H]3[C@H]1S C10H17NOS2
O -0.110 -2.170 2.646
C 0.786 -2.436 1.583
C 0.912 -1.293 0.584
N -0.402 -0.769 0.206
C -0.306 0.686 -0.021
C -1.407 1.454 0.762
C -2.300 1.325 -0.500
C -0.996 1.178 -1.306
C -0.779 0.324 -2.532
C 0.670 -0.201 -2.531
S 1.882 0.853 -1.664
C 1.192 0.988 0.035
C 1.754 -0.071 0.977
S 1.624 0.476 2.719
H 0.302 -1.490 3.190
H 1.781 -2.694 1.957
H 0.384 -3.306 1.068
H 1.411 -1.717 -0.296
H -1.036 -0.959 0.973
H -1.123 2.490 0.948
H -1.760 0.997 1.688
H -2.964 2.151 -0.743
H -2.863 0.393 -0.484
H -0.604 2.181 -1.492
H -0.976 0.898 -3.438
H -1.451 -0.535 -2.524
H 0.702 -1.199 -2.102
H 1.075 -0.261 -3.540
H 1.411 2.004 0.359
H 2.819 -0.242 0.832
H 0.373 0.947 2.645

**OC[C@H]1N[C@H]2C[C@H](F)CC[C@]2(F)[C@@H]1[C@H](C/C=N\O)c1ccncn1, C16H22F2N4O2**

Vibrational wavenumbers, cm⁻¹: 27, 30, 45, 52, 58, 68, 86, 93, 125, 153, 177, 191, 196, 204, 232, 235, 256, 286, 308, 330, 350, 359, 374, 389, 392, 414, 433, 448, 479, 523, 543, 556, 584, 606, 621, 639, 682, 686, 713, 733, 758, 813, 824, 842, 851, 858, 880, 891, 916, 923, 934, 958, 965, 983, 984, 1003, 1006, 1015, 1021, 1050, 1052, 1078, 1080, 1088, 1098, 1104, 1120, 1140, 1157, 1171, 1177, 1185, 1188, 1195, 1207, 1231, 1234, 1242, 1248, 1257, 1284, 1308, 1314, 1328, 1332, 1343, 1351, 1360, 1363, 1370, 1378, 1383, 1384, 1393, 1394, 1405, 1407, 1425, 1428, 1448, 1476, 1483, 1484, 1487, 1491, 1506, 1525, 1601, 1628, 1703, 2984, 3030, 3032, 3050, 3057, 3058, 3060, 3065, 3076, 3081, 3098, 3107, 3114, 3116, 3124, 3177, 3185, 3189, 3202, 3447, 3803, 3843
Zero-point energy: 240.3 kcal/mol
Entropy at 298.15 K (vibrations below 60 cm^-1 counted as 60): 642.5 J/(mol K)
Rotational constants (GHz): 0.268, 0.208, 0.157

46
OC[C@H]1N[C@H]2C[C@H](F)CC[C@]2(F)[C@@H]1[C@H](C/C=N\O)c1ccncn1 C16H22F2N4O2
O -1.141 4.239 1.184
C -1.173 2.856 1.474
C -0.328 2.064 0.503
N 1.079 2.499 0.604
C 1.804 1.340 0.099
C 3.301 1.340 0.312
C 3.873 0.013 -0.156
F 3.704 -0.062 -1.548
C 3.189 -1.189 0.465
C 1.669 -1.164 0.282
C 1.124 0.154 0.779
F 1.467 0.243 2.152
C -0.369 0.517 0.709
C -1.171 -0.191 -0.389
C -2.602 0.384 -0.471
C -3.393 -0.237 -1.581
N -3.276 0.034 -2.823
O -2.287 1.014 -3.032
C -1.289 -1.677 -0.155
C -1.095 -2.601 -1.177
C -1.267 -3.939 -0.865
N -1.610 -4.352 0.358
C -1.787 -3.386 1.257
N -1.650 -2.073 1.070
H -0.241 4.446 0.914
H -0.817 2.658 2.494
H -2.215 2.544 1.423
H -0.650 2.296 -0.516
H 1.306 2.572 1.594
H 1.596 1.260 -0.973
H 3.527 1.462 1.373
H 3.770 2.158 -0.234
H 4.948 -0.027 0.021
H 3.603 -2.095 0.023
H 3.429 -1.202 1.529
H 1.427 -1.269 -0.776
H 1.213 -1.998 0.815
H -0.816 0.262 1.672
H -0.692 -0.027 -1.358
H -2.553 1.458 -0.645
H -3.102 0.202 0.480
H -4.135 -0.997 -1.374
H -2.348 1.163 -3.978
H -0.819 -2.284 -2.173
H -1.125 -4.710 -1.612
H -2.075 -3.700 2.251

**OC[C@H]1N[C@H]2C[C@H](F)CC[C@]2(F)[C@@H]1[C@@H](C/C=N/O)c1ccncn1, C16H22F2N4O2**

Vibrational wavenumbers, cm⁻¹: 25, 26, 42, 52, 63, 69, 98, 109, 121, 134, 168, 178, 200, 204, 211, 237, 256, 279, 302, 316, 331, 340, 372, 389, 392, 403, 420, 444, 472, 504, 522, 551, 560, 595, 605, 636, 669, 688, 699, 730, 771, 800, 813, 832, 845, 856, 887, 903, 923, 929, 944, 951, 974, 982, 999, 1005, 1012, 1016, 1020, 1029, 1051, 1074, 1082, 1094, 1099, 1102, 1119, 1138, 1143, 1155, 1176, 1186, 1188, 1193, 1199, 1212, 1227, 1244, 1245, 1265, 1284, 1291, 1310, 1323, 1331, 1332, 1346, 1366, 1372, 1383, 1390, 1394, 1396, 1398, 1403, 1406, 1423, 1427, 1429, 1441, 1455, 1474, 1478, 1488, 1496, 1506, 1511, 1603, 1629, 1706, 2979, 3031, 3046, 3055, 3058, 3058, 3059, 3059, 3072, 3081, 3094, 3104, 3106, 3112, 3115, 3118, 3176, 3188, 3212, 3549, 3792, 3845
Zero-point energy: 239.9 kcal/mol
Entropy at 298.15 K (vibrations below 60 cm^-1 counted as 60): 645.6 J/(mol K)
Rotational constants (GHz): 0.297, 0.196, 0.140

46
OC[C@H]1N[C@H]2C[C@H](F)CC[C@]2(F)[C@@H]1[C@@H](C/C=N/O)c1ccncn1 C16H22F2N4O2
O -1.850 -3.854 0.419
C -0.740 -3.043 0.747
C -0.838 -1.690 0.062
N -2.156 -1.082 0.373
C -1.916 0.295 0.788
C -2.989 0.898 1.672
C -2.540 2.269 2.143
F -2.482 3.117 1.025
C -1.172 2.251 2.795
C -0.101 1.579 1.929
C -0.579 0.208 1.502
F -0.773 -0.527 2.689
C 0.241 -0.704 0.576
C 0.987 0.068 -0.532
C 2.317 0.613 0.000
C 2.929 1.694 -0.830
N 2.286 2.218 -1.795
O 3.053 3.219 -2.410
C 1.278 -0.816 -1.719
C 0.851 -0.507 -3.004
C 1.172 -1.403 -4.012
N 1.863 -2.523 -3.784
C 2.228 -2.720 -2.518
N 1.978 -1.931 -1.474
H -2.621 -3.362 0.718
H -0.673 -2.892 1.828
H 0.154 -3.565 0.408
H -0.748 -1.851 -1.013
H -2.757 -1.113 -0.438
H -1.761 0.963 -0.070
H -3.933 0.989 1.134
H -3.149 0.252 2.535
H -3.275 2.707 2.818
H -1.261 1.714 3.741
H -0.877 3.275 3.024
H 0.822 1.494 2.502
H 0.100 2.189 1.047
H 0.979 -1.246 1.170
H 0.371 0.899 -0.883
H 3.020 -0.220 0.074
H 2.198 0.996 1.014
H 3.931 2.045 -0.593
H 2.470 3.536 -3.103
H 0.305 0.402 -3.205
H 0.871 -1.223 -5.036
H 2.789 -3.622 -2.314